Conformers (calculated, gas phase, atoms numbered as in the SMILES, hydrogens last, machine-learned potential, ±0.1 kcal/mol)

NCCN[C@H]1CSCC[C@@]1(N)C(F)(F)F

conformer: shape, energy above the lowest (kcal/mol)
1: H16-N1-C2-C3 159°; N1-C2-C3-N4 56°; C2-C3-N4-C5 172°; C3-N4-C5-C6 71°; C9-C10-N11-H30 68°; N4 on C5 equatorial; N11 on C10 equatorial; C12 on C10 axial, 0.00
2: H16-N1-C2-C3 174°; N1-C2-C3-N4 -59°; C2-C3-N4-C5 -63°; C3-N4-C5-C6 99°; C9-C10-N11-H30 65°; N4 on C5 equatorial; N11 on C10 equatorial; C12 on C10 axial, 0.90
3: H16-N1-C2-C3 60°; N1-C2-C3-N4 -64°; C2-C3-N4-C5 173°; C3-N4-C5-C6 70°; C9-C10-N11-H30 -161°; N4 on C5 equatorial; N11 on C10 equatorial; C12 on C10 axial, 1.13
4: H16-N1-C2-C3 -68°; N1-C2-C3-N4 61°; C2-C3-N4-C5 173°; C3-N4-C5-C6 68°; C9-C10-N11-H30 -162°; N4 on C5 equatorial; N11 on C10 equatorial; C12 on C10 axial, 2.05
5: H16-N1-C2-C3 -57°; N1-C2-C3-N4 65°; C2-C3-N4-C5 -168°; C3-N4-C5-C6 86°; C9-C10-N11-H30 165°; N4 on C5 equatorial; N11 on C10 equatorial; C12 on C10 axial, 2.99

NCCNCc1ncnc(NC(=O)CN)n1

1: H17-N1-C2-C3 166°; N1-C2-C3-N4 62°; C2-C3-N4-C5 69°; C3-N4-C5-C6 -78°; N4-C5-C6-N7 -35°, 0.00
2: H17-N1-C2-C3 52°; N1-C2-C3-N4 -62°; C2-C3-N4-C5 -78°; C3-N4-C5-C6 -166°; N4-C5-C6-N7 33°, 0.01
3: H17-N1-C2-C3 172°; N1-C2-C3-N4 -65°; C2-C3-N4-C5 174°; C3-N4-C5-C6 167°; N4-C5-C6-N7 152°; hydrogen bond N11-H···N15 2.11 Å, 0.11
4: H17-N1-C2-C3 173°; N1-C2-C3-N4 180°; C2-C3-N4-C5 -177°; C3-N4-C5-C6 -65°; N4-C5-C6-N7 -34°, 0.56
5: H17-N1-C2-C3 71°; N1-C2-C3-N4 -178°; C2-C3-N4-C5 -178°; C3-N4-C5-C6 -167°; N4-C5-C6-N7 34°, 0.99